Calculated bonds broken and formed (gas phase, 298.15 K, bond dissociation enthalpies in kJ/mol, machine-learned potential, ±2 kJ/mol)

CC(C)(C)c1nc(C#N)c[nH]1 + water (O) → CC(C)(C)c1nc(O)c[nH]1 + hydrogen cyanide (C#N): ΔH 60 kJ/mol
  broken: C-C in CC(C)(C)c1nc(C#N)c[nH]1 581, O-H in water (O) 496
  formed: C-O in CC(C)(C)c1nc(O)c[nH]1 489, C-H in hydrogen cyanide (C#N) 528

CC(C)(C)c1nc(C(N)=O)c[nH]1 + hydrogen fluoride (F) → NC(=O)c1c[nH]c(F)n1 + isobutane (CC(C)C): ΔH 72 kJ/mol
  broken: C-C in CC(C)(C)c1nc(C(N)=O)c[nH]1 448, F-H in hydrogen fluoride (F) 570
  formed: C-F in NC(=O)c1c[nH]c(F)n1 541, C-H in isobutane (CC(C)C) 405